# Computed isomers (gas phase, 298.15 K)

## C10H12S2 (±0.2 kcal/mol)

isomer: relative enthalpy (kcal/mol)
- CS/C(=C\c1cccs1)C1CC1: 0.0
- CS/C(=C/c1cccs1)C1CC1: 0.1

## C11H17N3O2S2 (±0.3 kcal/mol)

- CC(=O)[C@@]1(SCc2ccns2)CCN[C@@H](CN)O1: 0.0
- CC(=O)[C@@]1(SCc2ccns2)CCN[C@H](CN)O1: 2.3

## C4H9NOS (±0.17 kcal/mol)

- CC/C(CS)=N\O: 0.1
- CC/C(CS)=N/O: 0.0

## C13H18N2O (±0.3 kcal/mol)

- C=C[C@@H](CCO)N/C=C\c1ccc(N)cc1: 0.0
- C=C[C@@H](CCO)N/C=C/c1ccc(N)cc1: 0.3

## C8H11F3OS (±0.2 kcal/mol)

- C=C[C@@H](S)C[C@@H](C=C)OC(F)(F)F: 0.0
- C=C[C@@H](S)C[C@H](C=C)OC(F)(F)F: 0.2

## C17H24O2 (±0.8 kcal/mol)

- c1ccc(CCC[C@]23CCOC[C@H]2COCC3)cc1: 17.6
- OCc1cccc(O[C@@H]2CC[C@H]3CCCC[C@@H]3C2)c1: 0.0
- Cc1cccc([C@@H](C)[C@@H]2CO[C@H]3COCC[C@@H]3C2)c1: 9.5
- CC(C)[C@@]1(C(=O)c2ccccc2)CC[C@H](C)COC1: 14.7